## Bond strengths, computed (gas phase, 298.15 K, ±0.4 kcal/mol)

### COC1CO1

bond	radicals formed	bond dissociation enthalpy (kcal/mol)
C-O	[CH3] + [O]C1CO1	76.9
C-O	C[O] + [CH]1CO1	96.5
C-H	[CH2]OC1CO1 + [H]	98.0
C-H	CO[C]1CO1 + [H]	102.7
C-H	COC1[CH]O1 + [H]	103.4

### CP(C)C1CO1

bond	radicals formed	bond dissociation enthalpy (kcal/mol)
C-P	[CH3] + C[P]C1CO1	74.6
C-P	C[P]C + [CH]1CO1	77.4
C-H	[CH2]P(C)C1CO1 + [H]	98.4
C-H	CP(C)[C]1CO1 + [H]	97.8
C-H	CP(C)C1[CH]O1 + [H]	103.2

### CS(=O)(=O)C1CO1

bond	radicals formed	bond dissociation enthalpy (kcal/mol)
C-S	[CH3] + O=[S](=O)C1CO1	73.3
C-S	C[S](=O)=O + [CH]1CO1	73.9
C-H	[CH2]S(=O)(=O)C1CO1 + [H]	104.7
C-H	CS(=O)(=O)[C]1CO1 + [H]	104.3
C-H	CS(=O)(=O)C1[CH]O1 + [H]	105.5